# Geometry (calculated, isolated molecules, Å, at the energy minimum)

## C=CC/C=N/OC(=O)COC(F)(F)F, C7H8F3NO3

Rotational constants (GHz): 1.779, 0.232, 0.217

22
C=CC/C=N/OC(=O)COC(F)(F)F
C -0.2342 -3.1963 3.5812
C -0.0389 -2.6721 2.3735
C -0.9312 -1.6306 1.7587
C -0.1990 -0.3400 1.5833
N 0.0048 0.1083 0.4101
O 0.7287 1.3275 0.4966
C 0.9983 1.8705 -0.7262
O 1.5957 2.8986 -0.7798
C 0.5144 1.0795 -1.9302
O 0.9236 1.7316 -3.1220
C -0.0085 2.5060 -3.6963
F -0.5443 3.3876 -2.8509
F 0.5506 3.1545 -4.6961
F -1.0288 1.7830 -4.1824
H -1.0751 -2.8970 4.1932
H 0.4356 -3.9405 3.9854
H 0.8118 -2.9856 1.7795
H -1.7917 -1.4622 2.4083
H -1.2949 -1.9564 0.7844
H 0.1747 0.1959 2.4519
H -0.5634 0.9421 -1.8914
H 0.9720 0.0954 -1.9310

## C=CC/C=N\OC(=O)COC(F)(F)F, C7H8F3NO3

Rotational constants (GHz): 1.704, 0.255, 0.255

22
C=CC/C=N\OC(=O)COC(F)(F)F
C -1.3349 -0.7572 4.0224
C -0.7576 -0.2425 2.9395
C 0.6949 -0.4354 2.5983
C 0.8325 -1.2224 1.3303
N 0.7683 -0.7805 0.1361
O 0.5582 0.6252 0.1509
C 0.5011 1.1588 -1.1057
O 0.3264 2.3302 -1.2225
C 0.6880 0.1839 -2.2559
O 0.6523 0.8899 -3.4864
C -0.5327 0.8753 -4.1146
F -1.5396 1.2664 -3.3315
F -0.4604 1.6793 -5.1545
F -0.8514 -0.3515 -4.5527
H -0.7726 -1.3489 4.7327
H -2.3818 -0.5926 4.2299
H -1.3357 0.3479 2.2392
H 1.1773 0.5326 2.4686
H 1.1937 -0.9733 3.4025
H 0.9700 -2.2959 1.3747
H -0.0599 -0.6042 -2.2174
H 1.6639 -0.2852 -2.1840

## C=CC/C=N\OC(=O)C[Si](C)(C)C, C9H17NO2Si

Rotational constants (GHz): 1.129, 0.356, 0.335

30
C=CC/C=N\OC(=O)C[Si](C)(C)C
C 3.4238 0.2424 -3.2393
C 2.7376 -0.3117 -2.2420
C 3.3436 -0.6878 -0.9181
C 2.6949 0.0830 0.1929
N 1.5815 -0.1761 0.7605
O 1.0243 -1.3486 0.2030
C -0.1931 -1.7247 0.7348
O -0.6746 -2.7230 0.2748
C -0.8326 -0.8519 1.7518
Si -2.0195 0.3778 0.9208
C -1.1468 1.2602 -0.4711
C -2.5646 1.5901 2.2293
C -3.4661 -0.5910 0.2603
H 4.4823 0.4483 -3.1478
H 2.9463 0.4952 -4.1743
H 1.6789 -0.5125 -2.3523
H 3.2002 -1.7527 -0.7366
H 4.4108 -0.4718 -0.9270
H 3.1635 0.9841 0.5694
H -0.1046 -0.3082 2.3453
H -1.4378 -1.4983 2.3869
H -1.8256 1.9595 -0.9622
H -0.7952 0.5536 -1.2251
H -0.2834 1.8180 -0.1087
H -1.7202 2.1681 2.6067
H -3.2969 2.2913 1.8265
H -3.0258 1.0767 3.0742
H -4.1383 0.0490 -0.3133
H -3.1219 -1.3964 -0.3898
H -4.0407 -1.0423 1.0704